Computed geometry (isolated molecules, Å, at the energy minimum)

38
C17H15F2N3O
C 0.947 1.249 -4.555
H -0.200 -0.428 -4.412
H 1.983 -0.990 4.434
C -2.333 0.042 1.582
H -4.999 0.146 1.887
N 0.462 0.003 -5.040
C 1.247 0.234 0.171
C 3.326 -0.294 1.764
H 3.590 0.828 -2.309
C -5.311 -1.609 2.995
H -4.878 -2.480 3.469
C -3.102 -0.843 2.238
H -0.662 -0.573 3.564
H -2.817 0.882 1.094
C 1.059 0.872 -2.181
C 1.245 -0.431 2.524
C -0.176 0.263 0.272
H -0.965 1.121 -2.923
C -0.341 0.875 -2.079
H 0.122 1.947 -4.430
C -0.159 -0.384 2.626
C 1.845 0.549 -1.079
H 1.216 -0.647 -5.208
C 1.966 -0.131 1.363
N 3.422 -0.654 3.031
H 4.225 -0.168 1.195
H -6.381 -1.485 3.061
H -2.642 -1.711 2.699
H -2.006 0.563 -0.819
C 3.326 0.556 -1.295
C -0.928 0.573 -0.876
F 3.946 1.438 -0.458
H 1.654 1.664 -5.266
N 2.152 -0.732 3.481
O 1.709 1.189 -3.336
C -4.543 -0.720 2.353
F 3.868 -0.673 -1.043
C -0.867 -0.040 1.509
SMILES: C=C/C=C/c1cc2[nH]ncc2c2c(C(F)F)c(OCN)ccc12

20
C8H5N5O2
H 1.867 -2.930 -3.017
O 0.669 0.218 -0.270
N 2.609 -0.905 0.075
O -0.633 -1.362 0.678
C -2.490 0.667 1.472
H -3.642 3.672 1.720
C -1.321 0.916 0.760
N 3.501 -1.821 -0.302
C -1.055 2.238 0.423
C 2.077 -2.351 -2.128
H -2.746 -0.343 1.764
H 3.982 -3.277 -1.656
C -0.436 -0.213 0.408
N 1.190 -1.438 -1.769
N -1.879 3.229 0.761
C 1.526 -0.777 -0.669
N -3.325 1.643 1.819
H -0.163 2.504 -0.127
C 3.240 -2.542 -1.384
C -2.969 2.873 1.441
SMILES: O=C(Oc1nccnn1)c1cncnc1

30
C10H19Br
H 0.902 -1.283 -2.439
C -1.009 0.867 0.541
H -0.265 2.250 -1.716
H -2.323 -1.277 2.924
C 1.912 1.305 -0.395
H 2.461 0.704 0.330
H -0.356 1.442 1.206
H 1.093 -0.645 1.468
Br -3.509 -0.526 0.318
C 0.410 -1.167 0.790
H 2.638 1.719 -1.096
C 1.611 -0.627 -1.930
H 1.451 2.141 0.130
H 2.259 -0.181 -2.685
H -1.336 -2.416 0.951
C 0.180 1.370 -2.178
H -0.247 -2.541 2.322
H -1.480 1.573 -0.141
C 0.880 0.472 -1.156
H -0.609 0.825 -2.701
H 0.993 -1.930 0.276
C -0.173 -0.169 -0.215
C -2.077 0.250 1.429
H 2.236 -1.239 -1.281
C -0.686 -1.839 1.612
H -2.603 1.022 1.984
H -0.858 -0.726 -0.866
H 0.898 1.719 -2.921
C -1.518 -0.808 2.360
H -0.877 -0.284 3.079
SMILES: CC(C)(C)[C@H]1CCC[C@H](Br)C1

30
C10H19Br
C 0.491 1.701 1.756
H -0.886 0.081 1.957
H 1.265 1.203 2.339
H 0.475 -1.664 -2.298
H -1.645 -3.089 0.291
H 1.442 0.103 -1.668
H -2.492 -0.196 -0.548
C 1.833 1.731 -0.324
C -1.120 -2.225 0.698
H -0.394 -3.069 -1.699
C -0.630 -1.329 -0.441
H 1.793 3.308 1.170
H -2.435 -1.616 -1.585
C 0.893 0.701 -0.942
H -1.549 -0.166 -2.043
H 0.104 1.226 -1.489
H -0.283 -2.591 1.297
C -1.844 -0.786 -1.196
H 1.101 -2.561 -0.910
H 1.087 -0.700 0.651
C 0.191 -2.200 -1.394
C -0.461 0.683 1.157
H 2.262 2.366 -1.101
Br -0.465 2.789 3.077
H -1.283 1.220 0.678
H 2.668 1.214 0.158
C 0.263 -0.196 0.127
H 0.320 3.170 0.218
H -1.812 -1.705 1.360
C 1.112 2.596 0.705
SMILES: CC(C)(C)[C@H]1CCC[C@@H](Br)C1